Geometry and vibrations (computed, isolated molecules, Å, at the energy minimum)

**COCOC(=N)CNC(C)=O, C6H12N2O3**

23
COCOC(=N)CNC(C)=O C6H12N2O3
O -3.336 0.077 0.297
N 0.426 1.368 0.653
H -0.347 1.892 0.252
H 4.415 -1.060 0.473
C 3.800 -1.859 0.895
H -4.466 2.071 -0.870
C -0.748 -0.501 -0.528
H 1.780 0.114 2.507
N -1.635 0.445 -1.147
H -1.350 0.904 -1.993
H 3.173 -2.285 0.112
H 2.791 0.471 1.073
C -3.745 1.583 -1.519
C 0.316 0.149 0.328
O 1.190 -0.780 0.741
H -4.291 1.005 -2.264
H -3.145 2.332 -2.032
C -2.909 0.641 -0.691
H -0.259 -1.120 -1.279
C 2.230 -0.299 1.610
H 4.443 -2.631 1.305
H -1.346 -1.150 0.109
O 3.014 -1.368 1.968

Harmonic vibrations (cm^-1): 25, 32, 46, 68, 78, 79, 148, 162, 224, 281, 303, 329, 402, 430, 487, 535, 540, 615, 650, 710, 864, 894, 936, 981, 995, 1003, 1055, 1065, 1117, 1127, 1155, 1186, 1217, 1249, 1267, 1296, 1313, 1340, 1405, 1414, 1458, 1462, 1478, 1485, 1497, 1500, 1519, 1525, 1554, 1718, 1766, 3018, 3035, 3055, 3070, 3094, 3126, 3130, 3144, 3156, 3167, 3507, 3660
Zero-point energy: 503.3 kJ/mol
Entropy at 298.15 K (vibrations below 60 cm^-1 counted as 60): 480.4 J/(mol K)
Rotational constants (GHz): 3.634, 0.388, 0.384

**F[C@@H]1O[C@H]1c1ccc(Cl)cc1, C8H6ClFO**

17
F[C@@H]1O[C@H]1c1ccc(Cl)cc1 C8H6ClFO
C -0.402 -0.020 0.004
C 1.675 0.658 -1.024
H 0.498 1.908 0.263
C 0.589 0.937 -0.203
C 0.780 -1.549 -1.449
H -1.077 -1.999 -0.484
O -1.821 1.645 1.217
H -0.426 1.036 2.679
H -2.446 -0.334 0.740
C -1.389 0.818 2.235
H 0.863 -2.506 -1.941
C -1.548 0.251 0.901
C -0.303 -1.257 -0.630
F -2.312 0.541 3.182
C 1.762 -0.585 -1.636
Cl 3.113 -0.938 -2.657
H 2.445 1.395 -1.196

Harmonic vibrations (cm^-1): 50, 67, 136, 178, 281, 286, 369, 390, 415, 486, 510, 578, 638, 703, 725, 815, 841, 848, 879, 966, 977, 987, 1035, 1067, 1120, 1121, 1153, 1171, 1195, 1238, 1277, 1310, 1327, 1361, 1429, 1488, 1536, 1623, 1652, 3156, 3172, 3182, 3198, 3215, 3216
Zero-point energy: 319.2 kJ/mol
Entropy at 298.15 K (vibrations below 60 cm^-1 counted as 60): 403.7 J/(mol K)
Rotational constants (GHz): 3.690, 0.385, 0.364

**N[P@@H]CC(F)(F)F, C2H5F3NP**

12
N[P@@H]CC(F)(F)F C2H5F3NP
H 1.936 -0.260 0.798
F 0.909 -0.579 -1.337
P -0.288 0.151 1.499
F -0.744 0.127 -2.522
H -0.423 1.570 -0.447
N 1.388 0.350 1.381
C -0.822 0.584 -0.216
C -0.416 -0.356 -1.316
H -1.910 0.646 -0.232
H -0.466 -1.245 1.341
F -1.008 -1.550 -1.201
H 1.844 0.561 2.251

Harmonic vibrations (cm^-1): 54, 131, 175, 245, 334, 359, 382, 469, 530, 539, 631, 721, 798, 850, 864, 875, 979, 1049, 1109, 1161, 1269, 1299, 1334, 1451, 1610, 2372, 3074, 3135, 3573, 3683
Zero-point energy: 209.7 kJ/mol
Entropy at 298.15 K (vibrations below 60 cm^-1 counted as 60): 365.6 J/(mol K)
Rotational constants (GHz): 3.953, 1.373, 1.272

**Cc1ccc(/C=C\C(=O)OCC(C)(C)C)cc1, C15H20O2**

37
Cc1ccc(/C=C\C(=O)OCC(C)(C)C)cc1 C15H20O2
C 0.676 -1.119 1.888
H 2.750 1.625 2.093
H -1.596 -1.884 -0.789
H -3.857 2.190 -2.114
C -2.190 0.109 -1.301
H 0.908 1.673 3.836
C 2.497 0.587 1.875
C -1.361 -1.000 -1.368
H 1.298 0.007 4.268
O 0.460 -3.578 0.926
H -3.061 0.084 -0.658
H 1.252 -1.778 2.539
C 0.696 0.629 3.604
C 0.169 1.241 1.240
H -0.357 0.444 3.824
C 0.016 0.133 -2.971
H 3.117 -0.052 2.506
H -0.385 -1.315 2.058
H -0.588 2.124 -3.485
C 0.655 -2.166 -2.289
H 2.745 0.386 0.834
H -2.748 2.907 -0.954
C -2.815 2.460 -1.947
H 0.397 2.289 1.441
C 0.793 -2.705 0.162
C -0.234 -0.998 -2.196
H -2.538 3.219 -2.676
C -1.922 1.257 -2.050
H -0.896 1.085 1.424
O 0.986 -1.429 0.520
C -0.810 1.250 -2.887
C 1.013 0.341 2.139
C 1.077 -2.934 -1.277
H 1.648 -3.830 -1.479
H 0.973 -2.441 -3.288
H 0.361 1.041 0.186
H 0.873 0.147 -3.633

Harmonic vibrations (cm^-1): 22, 27, 31, 51, 59, 75, 94, 134, 170, 209, 223, 241, 253, 266, 279, 313, 335, 342, 356, 408, 411, 413, 418, 478, 491, 535, 597, 643, 655, 717, 738, 765, 779, 821, 832, 855, 876, 938, 939, 956, 958, 959, 965, 966, 988, 992, 1009, 1040, 1050, 1064, 1071, 1083, 1132, 1174, 1204, 1238, 1240, 1245, 1260, 1296, 1315, 1320, 1324, 1342, 1399, 1402, 1404, 1417, 1425, 1435, 1444, 1484, 1490, 1494, 1494, 1500, 1502, 1512, 1516, 1527, 1553, 1613, 1661, 1677, 1776, 3024, 3026, 3031, 3038, 3041, 3092, 3097, 3101, 3103, 3103, 3108, 3116, 3123, 3128, 3151, 3166, 3170, 3182, 3187, 3198
Zero-point energy: 830.8 kJ/mol
Entropy at 298.15 K (vibrations below 60 cm^-1 counted as 60): 571.8 J/(mol K)
Rotational constants (GHz): 0.567, 0.374, 0.269

**CSc1ccc(OC(F)(F)F)o1, C6H5F3O2S**

17
CSc1ccc(OC(F)(F)F)o1 C6H5F3O2S
F -0.863 0.337 -3.049
H 2.891 2.222 2.461
C 1.999 1.699 2.125
C -0.738 -1.573 0.102
S 2.560 0.440 0.951
H 1.031 -2.306 1.294
O 0.151 0.464 -0.210
F -2.984 0.697 -2.928
C -1.988 -0.011 -2.440
O -1.941 0.227 -1.100
H 1.332 2.402 1.635
C -0.900 -0.345 -0.438
H -1.436 -2.388 0.054
H 1.507 1.232 2.974
F -2.206 -1.296 -2.703
C 1.043 -0.278 0.532
C 0.542 -1.524 0.742

Harmonic vibrations (cm^-1): 20, 43, 57, 97, 116, 152, 228, 275, 352, 359, 387, 486, 513, 559, 623, 635, 657, 708, 722, 786, 811, 865, 911, 949, 978, 996, 1021, 1027, 1139, 1222, 1236, 1250, 1290, 1314, 1354, 1387, 1474, 1492, 1550, 1655, 3056, 3154, 3159, 3270, 3284
Zero-point energy: 284.9 kJ/mol
Entropy at 298.15 K (vibrations below 60 cm^-1 counted as 60): 450.3 J/(mol K)
Rotational constants (GHz): 2.035, 0.400, 0.374

**C#C/N=C/C=C/P(C)C, C7H10NP**

19
C#C/N=C/C=C/P(C)C C7H10NP
H 3.315 -1.274 1.210
H 0.256 0.045 3.531
H 2.424 -1.653 -0.258
P 0.950 -1.322 1.646
C -3.370 1.590 -3.818
H -2.341 0.493 -0.765
C -2.448 1.119 -3.194
C -0.333 -0.522 0.665
C -1.432 0.316 -1.342
H 0.593 -0.416 -1.251
H -1.262 -0.326 1.196
C 1.167 -0.032 2.939
N -1.365 0.596 -2.597
H 1.400 0.941 2.509
H 1.974 -0.334 3.605
H 2.511 0.030 0.310
C -0.291 -0.242 -0.651
H -4.184 2.003 -4.358
C 2.436 -1.012 0.622

Harmonic vibrations (cm^-1): 59, 78, 84, 158, 178, 200, 218, 225, 253, 283, 324, 384, 472, 497, 545, 607, 614, 682, 732, 783, 822, 832, 893, 924, 968, 979, 1010, 1032, 1175, 1246, 1306, 1318, 1331, 1370, 1468, 1468, 1478, 1482, 1610, 1646, 2150, 3031, 3034, 3071, 3119, 3123, 3125, 3130, 3131, 3185, 3471
Zero-point energy: 390.6 kJ/mol
Entropy at 298.15 K (vibrations below 60 cm^-1 counted as 60): 437.5 J/(mol K)
Rotational constants (GHz): 4.775, 0.446, 0.426